Relaxed molecules, calculated positions (Å). Atoms in the order of the SMILES, hydrogens last

**C#CC[C@H]1C=C[C@H](C(N)=O)C=C1**

atom x y z
C1 -0.734 4.107 1.335
C2 -0.265 3.021 1.564
C3 0.277 1.689 1.817
C4 -0.377 0.604 0.932
C5 -0.127 0.880 -0.519
C6 0.461 0.018 -1.351
C7 0.913 -1.352 -0.948
C8 0.224 -2.485 -1.717
N9 -1.020 -2.203 -2.180
O10 0.758 -3.565 -1.868
C11 0.707 -1.614 0.517
C12 0.117 -0.750 1.343
H13 -1.139 5.071 1.143
H14 1.354 1.689 1.637
H15 0.123 1.432 2.866
H16 -1.455 0.663 1.120
H17 -0.424 1.857 -0.882
H18 0.628 0.304 -2.382
H19 1.973 -1.482 -1.185
H20 -1.559 -2.954 -2.571
H21 -1.470 -1.339 -1.942
H22 1.045 -2.575 0.882
H23 -0.009 -1.017 2.386

**C=C(C)[C@@H]1C=CCC[C@@H]1c1ccc(Cl)cc1**

atom x y z
C1 -0.055 2.357 -1.262
C2 -0.692 1.628 -0.342
C3 -2.151 1.297 -0.473
C4 0.004 1.124 0.911
C5 1.000 2.119 1.443
C6 2.320 1.930 1.453
C7 2.986 0.705 0.898
C8 2.029 -0.105 0.033
C9 0.686 -0.263 0.739
C10 -0.220 -1.277 0.091
C11 -1.081 -2.041 0.880
C12 -1.963 -2.954 0.317
C13 -1.984 -3.108 -1.062
Cl14 -3.076 -4.245 -1.780
C15 -1.135 -2.369 -1.874
C16 -0.257 -1.462 -1.292
H17 0.979 2.647 -1.139
H18 -0.568 2.699 -2.151
H19 -2.327 0.224 -0.399
H20 -2.711 1.770 0.336
H21 -2.553 1.652 -1.420
H22 -0.776 0.998 1.669
H23 0.591 3.043 1.834
H24 2.958 2.696 1.880
H25 3.354 0.088 1.724
H26 3.867 0.994 0.323
H27 1.882 0.408 -0.921
H28 2.450 -1.087 -0.187
H29 0.893 -0.618 1.755
H30 -1.062 -1.920 1.956
H31 -2.624 -3.545 0.935
H32 -1.161 -2.505 -2.945
H33 0.395 -0.882 -1.930

**C=C[C@@H](OC/C=C/C(F)(F)F)[Si](C)(C)C**

atom x y z
C1 -0.744 2.023 1.632
C2 -0.902 0.734 1.935
C3 -0.664 -0.400 0.989
O4 -0.593 0.021 -0.372
C5 -1.861 0.275 -0.931
C6 -1.716 0.944 -2.253
C7 -0.549 1.311 -2.769
C8 -0.434 1.987 -4.089
F9 -1.614 2.177 -4.687
F10 0.329 1.278 -4.935
F11 0.147 3.190 -3.970
Si12 0.987 -1.288 1.335
C13 1.053 -1.724 3.149
C14 2.364 -0.122 0.877
C15 1.034 -2.827 0.284
H16 -0.903 2.794 2.372
H17 -0.453 2.329 0.635
H18 -1.188 0.451 2.943
H19 -1.474 -1.136 1.103
H20 -2.452 0.915 -0.266
H21 -2.414 -0.665 -1.054
H22 -2.633 1.132 -2.797
H23 0.383 1.137 -2.252
H24 1.058 -0.827 3.770
H25 0.199 -2.336 3.446
H26 1.958 -2.289 3.376
H27 2.316 0.127 -0.184
H28 2.295 0.806 1.444
H29 3.339 -0.571 1.076
H30 0.229 -3.513 0.554
H31 0.922 -2.574 -0.771
H32 1.979 -3.358 0.406

**C=C[C@@H](CCl)C[C@H](C=C)OC(F)(F)F**

atom x y z
C1 0.767 -0.184 -2.681
C2 -0.396 -0.215 -2.036
C3 -0.836 0.797 -1.021
C4 -2.132 1.475 -1.439
Cl5 -1.938 2.420 -2.940
C6 -1.064 0.133 0.342
C7 0.217 -0.356 0.995
C8 -0.056 -1.151 2.229
C9 0.225 -2.446 2.337
O10 0.959 0.848 1.338
C11 2.289 0.762 1.250
F12 2.804 -0.226 1.987
F13 2.807 1.905 1.664
F14 2.705 0.551 -0.008
H15 1.033 -0.945 -3.400
H16 1.483 0.609 -2.507
H17 -1.098 -1.022 -2.232
H18 -0.065 1.564 -0.918
H19 -2.915 0.743 -1.628
H20 -2.469 2.171 -0.677
H21 -1.732 -0.723 0.230
H22 -1.543 0.833 1.030
H23 0.802 -0.940 0.283
H24 -0.538 -0.616 3.040
H25 0.717 -2.981 1.535
H26 -0.023 -3.004 3.228